**Weakest bonds, computed (isolated molecules, 298.15 K, machine-learned potential, ±0.02 eV)**

| molecule | weakest bond | bond dissociation enthalpy (eV) |
| --- | --- | --- |
| O=[N+]([O-])N1CCOC(Br)C1 | N-N | 1.931 |
| O=C1CC(C(F)(F)F)CN1[N+](=O)[O-] | N-N | 1.962 |
| O=[N+]([O-])N=CC=CC(F)F | N-N | 1.569 |